Calculated effects of one substituent (isolated molecules, 298.15 K, from a machine-learned potential, ±0.5 kcal/mol)

Bond dissociation enthalpy:

substituent	molecule	product	bond dissociation enthalpy (kcal/mol)
vinyl	C=CCOC(=O)CO	[CH2]C=C + [O]C(=O)CO	77.2
bromo	O=C(CO)OCBr	[O]C(=O)CO + [CH2]Br	89.2
methylthio	CSCOC(=O)CO	[CH2]SC + [O]C(=O)CO	84.0
methyl	CCOC(=O)CO	[CH2]C + [O]C(=O)CO	92.9
cyclopropyl	O=C(CO)OCC1CC1	[O]C(=O)CO + [CH2]C1CC1	90.5
acetamido	CC(=O)NCOC(=O)CO	[CH2]NC(C)=O + [O]C(=O)CO	89.6
hydroxymethyl	O=C(CO)OCCO	[O]C(=O)CO + [CH2]CO	93.3
methoxycarbonyl	COC(=O)COC(=O)CO	[CH2]C(=O)OC + [O]C(=O)CO	86.2
H	COC(=O)CO	[CH3] + [O]C(=O)CO	90.9
chloro	O=C(CO)OCCl	[O]C(=O)CO + [CH2]Cl	88.7
acetoxy	CC(=O)OCOC(=O)CO	[CH2]OC(C)=O + [O]C(=O)CO	92.9
cyano	N#CCOC(=O)CO	[CH2]C#N + [O]C(=O)CO	78.7
nitro	O=C(CO)OC[N+](=O)[O-]	[O]C(=O)CO + [CH2][N+](=O)[O-]	89.6
ethynyl	C#CCOC(=O)CO	C#C[CH2] + [O]C(=O)CO	77.4
hydroxy	O=C(CO)OCO	[O]C(=O)CO + [CH2]O	95.8
formyl	O=CCOC(=O)CO	[CH2]C=O + [O]C(=O)CO	82.9
tert-butyl	CC(C)(C)COC(=O)CO	[CH2]C(C)(C)C + [O]C(=O)CO	94.1
methylsulfonyl	CS(=O)(=O)COC(=O)CO	[CH2]S(C)(=O)=O + [O]C(=O)CO	89.6
benzyl	O=C(CO)OCCc1ccccc1	[O]C(=O)CO + [CH2]Cc1ccccc1	93.7
isopropyl	CC(C)COC(=O)CO	[CH2]C(C)C + [O]C(=O)CO	93.5
ethyl	CCCOC(=O)CO	[CH2]CC + [O]C(=O)CO	93.2
phenyl	O=C(CO)OCc1ccccc1	[O]C(=O)CO + [CH2]c1ccccc1	79.8
dimethylamino	CN(C)COC(=O)CO	[CH2]N(C)C + [O]C(=O)CO	88.8
mercapto	O=C(CO)OCS	[O]C(=O)CO + [CH2]S	86.0
acetyl	CC(=O)COC(=O)CO	[CH2]C(C)=O + [O]C(=O)CO	85.1
carbamoyl	NC(=O)COC(=O)CO	[CH2]C(N)=O + [O]C(=O)CO	87.5
trifluoromethyl	O=C(CO)OCC(F)(F)F	[O]C(=O)CO + [CH2]C(F)(F)F	90.2
aminomethyl	NCCOC(=O)CO	[CH2]CN + [O]C(=O)CO	93.7
amino	NCOC(=O)CO	[CH2]N + [O]C(=O)CO	90.6
fluoro	O=C(CO)OCF	[O]C(=O)CO + [CH2]F	96.5
carboxy	O=C(O)COC(=O)CO	[CH2]C(=O)O + [O]C(=O)CO	85.7
methoxy	COCOC(=O)CO	[CH2]OC + [O]C(=O)CO	92.8

Deprotonation enthalpy:

substituent	molecule	product	deprotonation enthalpy (kcal/mol)
H	CC(=O)C(=O)Cc1ccc(Cl)cc1	CC(=O)C(=O)[CH-]c1ccc(Cl)cc1	334.2
cyclopropyl	O=C(Cc1ccc(Cl)cc1)C(=O)CC1CC1	O=C([CH-]c1ccc(Cl)cc1)C(=O)CC1CC1	334.7
tert-butyl	CC(C)(C)CC(=O)C(=O)Cc1ccc(Cl)cc1	CC(C)(C)CC(=O)C(=O)[CH-]c1ccc(Cl)cc1	335.3
carboxy	O=C(O)CC(=O)C(=O)Cc1ccc(Cl)cc1	O=C(O)CC(=O)C(=O)[CH-]c1ccc(Cl)cc1	329.8
dimethylamino	CN(C)CC(=O)C(=O)Cc1ccc(Cl)cc1	CN(C)CC(=O)C(=O)[CH-]c1ccc(Cl)cc1	332.9
nitro	O=C(Cc1ccc(Cl)cc1)C(=O)C[N+](=O)[O-]	O=C([CH-]c1ccc(Cl)cc1)C(=O)C[N+](=O)[O-]	321.1